**Calculated isomers of C12H17N3O (gas phase, 298.15 K, machine-learned potential, ±0.011 eV)**

isomer: relative enthalpy (eV)
O=C(N[C@]12CC[C@@H]1CCCN2)c1cc[nH]c1: 0.391
O=C(N[C@]12CC[C@H]1CCCN2)c1cc[nH]c1: 0.000